Tautomers (calculated, gas phase, 298.15 K, ±0.4 kcal/mol)

| tautomer A | tautomer B | ΔH (A to B) (kcal/mol) | ΔG (A to B) (kcal/mol) | B at equilibrium (%) |
| --- | --- | --- | --- | --- |
| ONCNc1nnn[nH]1 | ONCN=c1nn[nH][nH]1 | 30.4 | 30.1 | <1 |
| ONCNc1nnn[nH]1 | ONCN=c1[nH]nn[nH]1 | 10.6 | 10.4 | <1 |
| ONCNc1nnn[nH]1 | ONCNc1nn[nH]n1 | -1.7 | -1.9 | 96 |